Isomers of C7H9NO3 (calculated, gas phase, 298.15 K, ±0.2 kcal/mol)

isomer: ΔH relative to the lowest isomer listed (kcal/mol)
CC(=O)O/N=C/C=C/[C@@H]1CO1: 0.0
CC(=O)O/N=C\C=C\[C@@H]1CO1: 0.5
CC(=O)O/N=C/C=C\[C@@H]1CO1: 2.3
CC(=O)O/N=C\C=C/[C@@H]1CO1: 2.6